Conformers (computed, gas phase, atoms numbered as in the SMILES, hydrogens last, machine-learned potential, ±0.004 eV)

**CS(=O)(=O)c1cc(CF)[nH]n1**

| conformer | shape | relative energy (eV) |
| --- | --- | --- |
| 1 | C1-S2-C5-C6 133°; C6-C7-C8-F9 -152° | 0.000 |
| 2 | C1-S2-C5-C6 -173°; C6-C7-C8-F9 -167° | 0.027 |
| 3 | C1-S2-C5-C6 -180°; C6-C7-C8-F9 0° | 0.132 |

**C[S@@](=O)c1cc(-c2ccc(C(F)(F)F)cc2)n[nH]1**

| conformer | shape | relative energy (eV) |
| --- | --- | --- |
| 1 | C1-S2-C4-C5 71°; C5-C6-C7-C8 4°; C9-C10-C11-F12 -32° | 0.000 |
| 2 | C1-S2-C4-C5 -82°; C5-C6-C7-C8 167°; C9-C10-C11-F12 -34° | 0.143 |

**C[S@@](=O)c1cc(-c2ccc(N)cc2)n[nH]1**

| conformer | shape | relative energy (eV) |
| --- | --- | --- |
| 1 | C1-S2-C4-C5 72°; C5-C6-C7-C8 -172°; C9-C10-N11-H22 -156° | 0.000 |
| 2 | C1-S2-C4-C5 -72°; C5-C6-C7-C8 163°; C9-C10-N11-H22 27° | 0.136 |

**C[S@@](=O)c1cc(-c2ccc([N+](=O)[O-])cc2)n[nH]1**

| conformer | shape | relative energy (eV) |
| --- | --- | --- |
| 1 | C1-S2-C4-C5 72°; C5-C6-C7-C8 4°; C9-C10-N11-O12 180° | 0.000 |
| 2 | C1-S2-C4-C5 -87°; C5-C6-C7-C8 169°; C9-C10-N11-O12 180° | 0.146 |

**C[S@@](=O)c1cc(-c2ccncc2)[nH]n1**

| conformer | shape | relative energy (eV) |
| --- | --- | --- |
| 1 | C1-S2-C4-C5 -118°; C5-C6-C7-C8 -20° | 0.000 |
| 2 | C1-S2-C4-C5 -119°; C5-C6-C7-C8 -159° | 0.000 |
| 3 | C1-S2-C4-C5 -127°; C5-C6-C7-C8 24° | 0.001 |

**C[S@@](=O)c1cc(C(C)(C)C)n[nH]1**

| conformer | shape | relative energy (eV) |
| --- | --- | --- |
| 1 | C1-S2-C4-C5 71°; C5-C6-C7-C8 0° | 0.000 |
| 2 | C1-S2-C4-C5 -52°; C5-C6-C7-C8 119° | 0.132 |